Effects of one substituent, calculated (isolated molecules)

Length of the C-C bond

| substituent | molecule | length of the C-C bond (Å) |
| --- | --- | --- |
| H | CC(=N)C(N)=O | 1.495 |
| cyclobutyl | N=C(CC1CCC1)C(N)=O | 1.498 |
| methyl | CCC(=N)C(N)=O | 1.501 |
| carbamoyl | N=C(CC(N)=O)C(N)=O | 1.503 |
| dimethylamino | CN(C)CC(=N)C(N)=O | 1.508 |
| acetamido | CC(=O)NCC(=N)C(N)=O | 1.509 |

Length of the C-N bond

| substituent | molecule | length of the C-N bond (Å) |
| --- | --- | --- |
| H | O=C(O)Nc1ccco1 | 1.358 |
| hydroxymethyl | O=C(O)N(CO)c1ccco1 | 1.364 |
| 2-oxopropyl | CC(=O)CN(C(=O)O)c1ccco1 | 1.366 |
| 4-fluorophenyl | O=C(O)N(c1ccc(F)cc1)c1ccco1 | 1.376 |
| trifluoromethoxy | O=C(O)N(OC(F)(F)F)c1ccco1 | 1.394 |
| fluoro | O=C(O)N(F)c1ccco1 | 1.423 |
| carbamoyl | NC(=O)N(C(=O)O)c1ccco1 | 1.438 |